**Conformers, calculated (isolated molecules, atoms numbered as in the SMILES, hydrogens last, ±0.4 kJ/mol)**

**NC(=O)[C@H]1CCS[C@@H](Oc2cccnc2)CC1**

conformer: shape | ΔE (kJ/mol)
1: H18-N1-C2-O3 4°; N1-C2-C4-C5 130°; S7-C8-O9-C10 -71°; C8-O9-C10-C11 -3° | 0.0
2: H18-N1-C2-O3 -6°; N1-C2-C4-C5 152°; S7-C8-O9-C10 -71°; C8-O9-C10-C11 0° | 7.7
3: H18-N1-C2-O3 180°; N1-C2-C4-C5 142°; S7-C8-O9-C10 -70°; C8-O9-C10-C11 177° | 8.6
4: H18-N1-C2-O3 -175°; N1-C2-C4-C5 86°; S7-C8-O9-C10 -151°; C8-O9-C10-C11 178° | 10.5
5: H18-N1-C2-O3 6°; N1-C2-C4-C5 -80°; S7-C8-O9-C10 -76°; C8-O9-C10-C11 -179° | 11.2

**NC(=O)[C@H]1CCSC[C@H](B(O)O)[C@@H]1CCO**

1: H17-N1-C2-O3 -11°; N1-C2-C4-C5 143°; C8-C9-B10-O11 97°; C9-B10-O11-H27 -178°; C9-B10-O12-H28 176°; hydrogen bond N1-H···O12 2.29 Å | 0.0
2: H17-N1-C2-O3 -171°; N1-C2-C4-C5 -23°; C8-C9-B10-O11 -37°; C9-B10-O11-H27 -177°; C9-B10-O12-H28 13°; hydrogen bond O12-H···O16 1.78 Å | 1.1
3: H17-N1-C2-O3 -170°; N1-C2-C4-C5 -33°; C8-C9-B10-O11 139°; C9-B10-O11-H27 177°; C9-B10-O12-H28 -173° | 11.5
4: H17-N1-C2-O3 177°; N1-C2-C4-C5 -59°; C8-C9-B10-O11 -105°; C9-B10-O11-H27 178°; C9-B10-O12-H28 -173° | 17.4

**NC(=O)[C@H]1CCSC[C@@H](B(O)O)[C@@H]1CCO**

1: H17-N1-C2-O3 -174°; N1-C2-C4-C5 171°; C8-C9-B10-O11 33°; C9-B10-O11-H27 12°; C9-B10-O12-H28 179° | 0.0
2: H17-N1-C2-O3 8°; N1-C2-C4-C5 -61°; C8-C9-B10-O11 -156°; C9-B10-O11-H27 -177°; C9-B10-O12-H28 -1° | 0.3
3: H17-N1-C2-O3 0°; N1-C2-C4-C5 -46°; C8-C9-B10-O11 -60°; C9-B10-O11-H27 -3°; C9-B10-O12-H28 12°; hydrogen bond O12-H···O16 1.86 Å | 5.3
4: H17-N1-C2-O3 10°; N1-C2-C4-C5 -32°; C8-C9-B10-O11 167°; C9-B10-O11-H27 -25°; C9-B10-O12-H28 7°; hydrogen bond O11-H···O3 2.05 Å | 16.6
5: H17-N1-C2-O3 169°; N1-C2-C4-C5 43°; C8-C9-B10-O11 -1°; C9-B10-O11-H27 -178°; C9-B10-O12-H28 -176° | 19.8